**Conformers, computed (gas phase, atoms numbered as in the SMILES, hydrogens last, ±0.4 kJ/mol)**

CCO[C@H]1N[C@H](N)[C@H](O[C@H]2CC[C@H](C(C)=O)C2)CN1C(F)(F)F:

conformer	shape	energy above the lowest (kJ/mol)
1	C1-C2-O3-C4 -104°; C2-O3-C4-N5 68°; N5-C6-N7-H32 -70°; C6-C8-O9-C10 171°; C8-O9-C10-C11 97°; O3 on C4 axial; N7 on C6 equatorial; O9 on C8 axial; C20 on N19 equatorial	0.00
2	C1-C2-O3-C4 172°; C2-O3-C4-N5 67°; N5-C6-N7-H32 52°; C6-C8-O9-C10 104°; C8-O9-C10-C11 77°; O3 on C4 axial; N7 on C6 equatorial; O9 on C8 axial; C20 on N19 equatorial	5.02
3	C1-C2-O3-C4 174°; C2-O3-C4-N5 66°; N5-C6-N7-H32 153°; C6-C8-O9-C10 155°; C8-O9-C10-C11 166°; O3 on C4 axial; N7 on C6 equatorial; O9 on C8 axial; C20 on N19 equatorial	6.16
4	C1-C2-O3-C4 -107°; C2-O3-C4-N5 67°; N5-C6-N7-H32 51°; C6-C8-O9-C10 175°; C8-O9-C10-C11 179°; O3 on C4 axial; N7 on C6 equatorial; O9 on C8 axial; C20 on N19 equatorial	9.43
5	C1-C2-O3-C4 179°; C2-O3-C4-N5 80°; N5-C6-N7-H32 -177°; C6-C8-O9-C10 178°; C8-O9-C10-C11 -176°; O3 on C4 equatorial; N7 on C6 axial; O9 on C8 equatorial; C20 on N19 equatorial	18.74

O=C(Cc1ccc2oncc2c1)c1cccc2n[nH]cc12:

conformer	shape	energy above the lowest (kJ/mol)
1	O1-C2-C3-C4 -103°; C2-C3-C4-C5 50°; O1-C2-C13-C14 178°	0.00
2	O1-C2-C3-C4 -100°; C2-C3-C4-C5 -131°; O1-C2-C13-C14 178°	0.13
3	O1-C2-C3-C4 3°; C2-C3-C4-C5 -74°; O1-C2-C13-C14 178°	2.45

COC(=O)[C@H]1O[C@H](N(O)[C@H](S)CO)[C@H]1Br:

conformer	shape	energy above the lowest (kJ/mol)
1	C1-O2-C3-O4 -3°; O2-C3-C5-O6 160°; O6-C7-N8-O9 -52°; C7-N8-O9-H21 69°; C7-N8-C10-S11 -77°	0.00
2	C1-O2-C3-O4 -4°; O2-C3-C5-O6 162°; O6-C7-N8-O9 -53°; C7-N8-O9-H21 77°; C7-N8-C10-S11 -75°	9.76
3	C1-O2-C3-O4 -4°; O2-C3-C5-O6 162°; O6-C7-N8-O9 72°; C7-N8-O9-H21 -97°; C7-N8-C10-S11 -61°	16.70
4	C1-O2-C3-O4 2°; O2-C3-C5-O6 -27°; O6-C7-N8-O9 -55°; C7-N8-O9-H21 -123°; C7-N8-C10-S11 -77°	18.32
5	C1-O2-C3-O4 2°; O2-C3-C5-O6 -24°; O6-C7-N8-O9 -170°; C7-N8-O9-H21 120°; C7-N8-C10-S11 53°; hydrogen bond O13-H···O6 1.90 Å	23.93

COC(=O)[C@H]1O[C@H](N(O)[C@@H](S)CO)[C@H]1Br:

conformer	shape	energy above the lowest (kJ/mol)
1	C1-O2-C3-O4 -4°; O2-C3-C5-O6 162°; O6-C7-N8-O9 -49°; C7-N8-O9-H21 -138°; C7-N8-C10-S11 170°; hydrogen bond O13-H···O6 1.88 Å	0.00
2	C1-O2-C3-O4 2°; O2-C3-C5-O6 -26°; O6-C7-N8-O9 -49°; C7-N8-O9-H21 -148°; C7-N8-C10-S11 169°; hydrogen bond O13-H···O6 1.88 Å	2.46
3	C1-O2-C3-O4 -5°; O2-C3-C5-O6 163°; O6-C7-N8-O9 -176°; C7-N8-O9-H21 -67°; C7-N8-C10-S11 67°	8.40
4	C1-O2-C3-O4 -4°; O2-C3-C5-O6 161°; O6-C7-N8-O9 -53°; C7-N8-O9-H21 76°; C7-N8-C10-S11 171°; hydrogen bond O9-H···O13 2.01 Å	9.41
5	C1-O2-C3-O4 2°; O2-C3-C5-O6 -26°; O6-C7-N8-O9 -55°; C7-N8-O9-H21 -147°; C7-N8-C10-S11 83°	12.63

COC(=O)[C@H]1O[C@H](N(O)[C@@H](S)CO)[C@@H]1Br:

conformer	shape	energy above the lowest (kJ/mol)
1	C1-O2-C3-O4 0°; O2-C3-C5-O6 127°; O6-C7-N8-O9 -44°; C7-N8-O9-H21 -127°; C7-N8-C10-S11 164°; hydrogen bond O13-H···O6 1.91 Å	0.00
2	C1-O2-C3-O4 -2°; O2-C3-C5-O6 143°; O6-C7-N8-O9 177°; C7-N8-O9-H21 -71°; C7-N8-C10-S11 66°; hydrogen bond O13-H···O9 2.16 Å	6.10
3	C1-O2-C3-O4 -1°; O2-C3-C5-O6 -40°; O6-C7-N8-O9 176°; C7-N8-O9-H21 -72°; C7-N8-C10-S11 66°; hydrogen bond O13-H···O9 2.17 Å	8.33
4	C1-O2-C3-O4 -2°; O2-C3-C5-O6 -46°; O6-C7-N8-O9 175°; C7-N8-O9-H21 -71°; C7-N8-C10-S11 68°	9.03
5	C1-O2-C3-O4 -1°; O2-C3-C5-O6 129°; O6-C7-N8-O9 174°; C7-N8-O9-H21 157°; C7-N8-C10-S11 65°; hydrogen bond O9-H···O13 2.17 Å	15.46

O=[N+]([O-])[C@H]1C[C@H]1CCO:

conformer	shape	energy above the lowest (kJ/mol)
1	O1-N2-C4-C5 165°; C5-C6-C7-C8 150°; C6-C7-C8-O9 60°; C7-C8-O9-H18 -177°	0.00
2	O1-N2-C4-C5 -27°; C5-C6-C7-C8 151°; C6-C7-C8-O9 -62°; C7-C8-O9-H18 -65°	0.61
3	O1-N2-C4-C5 166°; C5-C6-C7-C8 -86°; C6-C7-C8-O9 -61°; C7-C8-O9-H18 -180°	2.33
4	O1-N2-C4-C5 166°; C5-C6-C7-C8 155°; C6-C7-C8-O9 59°; C7-C8-O9-H18 72°	3.33
5	O1-N2-C4-C5 158°; C5-C6-C7-C8 158°; C6-C7-C8-O9 -61°; C7-C8-O9-H18 -178°	4.22